Computed electron affinities of radicals (gas phase, 298.15 K, ±0.02 eV):

radical: anion; electron affinity (eV)
[O]C1CCC(c2ccccc2)C1: [O-]C1CCC(c2ccccc2)C1; 2.216